Bond dissociation enthalpies of CC(N=O)c1ccccc1 (computed, gas phase, 298.15 K, some bonds left out, from a machine-learned potential, ±0.5 kcal/mol)

bond: radicals formed | bond dissociation enthalpy (kcal/mol)
C-N: C[CH]c1ccccc1 + [N]=O | 27.9
C-C: methyl radical, [CH3] + O=N[CH]c1ccccc1 | 57.2
C-H: C[C](N=O)c1ccccc1 + hydrogen atom, [H] | 64.9
C-C: C[CH]N=O + phenyl radical, [c]1ccccc1 | 71.4
C-H: CC(N=O)c1c[c]ccc1 + hydrogen atom, [H] | 112.7
C-H: CC(N=O)c1[c]cccc1 + hydrogen atom, [H] | 112.9
C-H: CC(N=O)c1cc[c]cc1 + hydrogen atom, [H] | 112.9